**Computed geometry and vibrations of NS(=O)(=O)[C@@]12CCCC[C@@H]1[C@@H](C(=O)OC(=O)O)C[C@@H](O)C2, C12H19NO7S (isolated molecules, Å, at the energy minimum)**

40
C12H19NO7S
H 2.3456 1.1360 0.9319
H 1.0457 1.3068 -1.8256
O -2.7080 4.4099 0.3006
H 3.7167 -0.6571 -0.0524
N 0.5631 -3.0735 -2.3345
H 1.9678 -2.4199 -0.3092
H -2.4984 -1.2640 -1.1252
H -1.0309 0.6006 -0.8224
H -0.1756 -2.3990 1.1916
H -2.5283 -2.1509 1.3746
O 0.1110 2.5503 2.4555
H -2.5775 0.4523 1.6028
H -1.5932 -0.5163 2.6998
O -1.2058 4.6579 1.9306
C -1.9992 -1.4065 0.7728
H 1.7009 -1.3726 1.0575
H 0.4137 0.2005 1.8168
H -0.9230 -2.9467 -0.2807
S 0.0703 -1.5059 -2.2362
C -0.4330 0.5567 1.2311
H -0.5563 4.0593 2.3634
C 1.7118 -1.3955 -0.0353
O -1.5198 2.6224 0.8817
C -0.1149 0.3840 -0.2708
C -0.7020 -2.0512 0.3000
O -2.8611 -1.0000 -0.2717
H 0.6968 2.3659 -0.4858
H 1.4021 -3.1532 -2.8910
C -0.5567 2.0052 1.6032
H 3.0913 1.7312 -0.5354
O -1.3343 -1.5037 -2.5388
O 0.9701 -0.7169 -3.0163
C 2.7637 -0.4024 -0.5179
C 2.3573 1.0204 -0.1560
H 2.8967 -0.4793 -1.5963
C -1.7072 -0.1993 1.6626
C 0.2608 -1.1126 -0.4761
H -0.1817 -3.6653 -2.6729
C 0.9871 1.3445 -0.7396
C -1.8655 3.9878 1.0139

Harmonic vibrations (cm^-1): 31, 34, 46, 51, 90, 96, 142, 144, 152, 191, 206, 226, 229, 251, 272, 290, 303, 322, 348, 354, 391, 411, 420, 433, 465, 471, 500, 507, 527, 548, 564, 572, 613, 643, 680, 706, 746, 775, 781, 790, 814, 840, 851, 862, 873, 893, 898, 911, 944, 959, 988, 1002, 1015, 1040, 1060, 1080, 1089, 1095, 1121, 1132, 1155, 1164, 1175, 1185, 1192, 1220, 1234, 1270, 1277, 1303, 1313, 1319, 1323, 1341, 1352, 1370, 1374, 1381, 1388, 1390, 1393, 1402, 1405, 1410, 1448, 1484, 1489, 1490, 1496, 1498, 1507, 1516, 1596, 1759, 1928, 3016, 3026, 3032, 3048, 3052, 3054, 3058, 3075, 3084, 3085, 3091, 3099, 3109, 3116, 3118, 3374, 3536, 3647, 3740
Zero-point energy: 8.908 eV
Entropy at 298.15 K (vibrations below 60 cm^-1 counted as 60): 596.0 J/(mol K)
Rotational constants (GHz): 0.501, 0.203, 0.184